## Geometry (computed, isolated molecules, Å, at the energy minimum)

### C=C[C@@H](N/C=C/CF)OC, C7H12FNO

22
C=C[C@@H](N/C=C/CF)OC
C 2.57 0.90 -1.36
C 2.29 0.18 -0.28
C 1.23 -0.89 -0.22
N 0.34 -0.65 0.90
C -0.46 0.48 0.87
C -1.63 0.62 1.50
C -2.38 1.90 1.48
F -3.58 1.76 0.78
O 0.58 -0.94 -1.47
C -0.37 -1.99 -1.55
H 2.03 0.75 -2.29
H 3.35 1.65 -1.34
H 2.82 0.33 0.65
H 1.71 -1.85 -0.02
H -0.10 -1.47 1.26
H -0.05 1.30 0.30
H -2.06 -0.21 2.06
H -1.80 2.68 0.99
H -2.65 2.23 2.48
H -1.22 -1.80 -0.88
H -0.72 -2.01 -2.57
H 0.09 -2.95 -1.30

Rotational constants (GHz): 1.974, 0.625, 0.563

### C=C[C@@H](N/C=C/CF)OC(F)(F)F, C7H9F4NO

22
C=C[C@@H](N/C=C/CF)OC(F)(F)F
C 0.58 -0.89 3.13
C 1.21 -0.08 2.29
C 0.87 0.06 0.84
N -0.43 -0.40 0.54
C -0.79 -0.55 -0.80
C -2.03 -0.44 -1.28
C -2.33 -0.72 -2.70
F -3.07 -1.90 -2.83
O 1.00 1.50 0.52
C 1.99 1.82 -0.31
F 1.99 3.13 -0.49
F 3.19 1.45 0.16
F 1.86 1.23 -1.51
H -0.24 -1.52 2.80
H 0.88 -0.96 4.17
H 2.04 0.53 2.63
H 1.59 -0.47 0.22
H -1.14 -0.01 1.13
H 0.03 -0.82 -1.45
H -2.85 -0.17 -0.63
H -1.41 -0.84 -3.28
H -2.94 0.07 -3.15

Rotational constants (GHz): 0.998, 0.408, 0.311

### C=C[C@@H](N/C=C\CF)OC(F)(F)F, C7H9F4NO

22
C=C[C@@H](N/C=C\CF)OC(F)(F)F
C -1.81 0.79 2.59
C -1.11 -0.06 1.85
C -0.77 0.20 0.42
N 0.62 0.09 0.20
C 1.14 0.45 -1.04
C 2.38 0.17 -1.45
C 3.37 -0.56 -0.61
F 2.81 -1.73 -0.07
O -1.47 -0.81 -0.40
C -2.52 -0.37 -1.10
F -3.07 -1.38 -1.74
F -3.45 0.21 -0.33
F -2.17 0.56 -2.01
H -2.17 1.72 2.17
H -2.04 0.58 3.62
H -0.76 -1.00 2.26
H -1.12 1.18 0.10
H 1.06 -0.71 0.63
H 0.46 1.00 -1.68
H 2.68 0.50 -2.44
H 4.24 -0.87 -1.19
H 3.70 0.04 0.24

Rotational constants (GHz): 1.135, 0.441, 0.368

### C=C[C@@H](N/C=C/CF)[N+](=O)[O-], C6H9FN2O2

20
C=C[C@@H](N/C=C/CF)[N+](=O)[O-]
C 0.25 1.17 3.07
C -0.71 1.15 2.15
C -0.53 0.59 0.77
N 0.60 -0.24 0.63
C 0.96 -0.71 -0.63
C 0.46 -0.32 -1.81
C 1.02 -0.84 -3.08
F 0.07 -1.60 -3.76
N -1.85 -0.17 0.45
O -1.88 -1.36 0.69
O -2.76 0.52 0.02
H 1.24 0.77 2.88
H 0.06 1.60 4.04
H -1.68 1.58 2.34
H -0.52 1.38 0.02
H 0.71 -0.91 1.37
H 1.75 -1.44 -0.60
H -0.37 0.37 -1.88
H 1.88 -1.48 -2.90
H 1.31 -0.03 -3.75

Rotational constants (GHz): 1.829, 0.601, 0.504

### C=C[C@@H](N/C=C\CF)[N+](=O)[O-], C6H9FN2O2

20
C=C[C@@H](N/C=C\CF)[N+](=O)[O-]
C -2.18 -1.88 -0.11
C -1.12 -1.92 -0.91
C -0.20 -0.75 -1.11
N -0.37 0.29 -0.19
C 0.26 1.51 -0.43
C 0.81 2.27 0.52
C 0.92 1.81 1.94
F -0.34 1.49 2.46
N 1.24 -1.34 -1.07
O 1.60 -1.94 -2.06
O 1.89 -1.18 -0.05
H -2.81 -2.75 0.00
H -2.45 -0.99 0.44
H -0.87 -2.81 -1.47
H -0.26 -0.38 -2.13
H -0.39 0.00 0.78
H 0.22 1.83 -1.46
H 1.18 3.25 0.25
H 1.52 0.90 2.01
H 1.35 2.58 2.58

Rotational constants (GHz): 1.558, 0.735, 0.597

### C=C[C@@H](N/C=C/CF)c1ccccc1, C12H14FN

28
C=C[C@@H](N/C=C/CF)c1ccccc1
C -0.05 -0.56 3.60
C 0.62 -0.62 2.44
C 0.18 0.10 1.20
N 1.20 1.07 0.84
C 0.91 2.08 -0.06
C -0.14 2.13 -0.89
C -0.29 3.26 -1.84
F -1.38 4.07 -1.48
C -0.06 -0.91 0.09
C -1.31 -1.51 -0.02
C -1.55 -2.46 -1.01
C -0.54 -2.83 -1.89
C 0.71 -2.23 -1.78
C 0.95 -1.28 -0.79
H 0.29 -1.11 4.47
H -0.95 0.02 3.69
H 1.52 -1.21 2.36
H -0.77 0.61 1.40
H 1.76 1.37 1.62
H 1.65 2.87 -0.08
H -0.90 1.36 -0.90
H -0.49 2.92 -2.85
H 0.59 3.89 -1.84
H -2.10 -1.22 0.66
H -2.53 -2.92 -1.09
H -0.73 -3.56 -2.66
H 1.50 -2.51 -2.46
H 1.92 -0.80 -0.72

Rotational constants (GHz): 0.758, 0.464, 0.347